Reaction enthalpies from bond strengths, calculated (isolated molecules, 298.15 K, bond dissociation enthalpies in kcal/mol, from a machine-learned potential, ±0.5 kcal/mol)

OCCC=CC=COC(F)(F)F + hydrogen fluoride, F -> OCF + CC=CC=COC(F)(F)F
Broken: C-C in OCCC=CC=COC(F)(F)F 66.9, F-H in hydrogen fluoride, F 136.3
Formed: C-F in OCF 116.6, C-H in CC=CC=COC(F)(F)F 81.9
ΔH = 203.2 - 198.5 = 4.7 kcal/mol

SC=CC=Cc1ccco1 + chloromethane, CCl -> CC=Cc1ccco1 + SC=CCl
Broken: C-C in SC=CC=Cc1ccco1 119.7, C-Cl in chloromethane, CCl 83.6
Formed: C-C in CC=Cc1ccco1 103.5, C-Cl in SC=CCl 96.2
ΔH = 203.3 - 199.7 = 3.6 kcal/mol

C#CC=CC=N + hydrogen, [H][H] -> vinylacetylene, C#CC=C + C=N
Broken: C-C in C#CC=CC=N 105.6, H-H in hydrogen, [H][H] 104.1
Formed: C-H in vinylacetylene, C#CC=C 113.0, C-H in C=N 95.9
ΔH = 209.7 - 208.9 = 0.8 kcal/mol

C#CC=CC=NC=O + chloromethane, CCl -> C#CC=CC + O=CN=CCl
Broken: C-C in C#CC=CC=NC=O 109.0, C-Cl in chloromethane, CCl 83.6
Formed: C-C in C#CC=CC 104.5, C-Cl in O=CN=CCl 86.0
ΔH = 192.6 - 190.5 = 2.1 kcal/mol

C#CCC=CC=NC#CC + methane, C -> C#CCC=CC + C=NC#CC
Broken: C-C in C#CCC=CC=NC#CC 109.3, C-H in methane, C 104.7
Formed: C-C in C#CCC=CC 102.5, C-H in C=NC#CC 99.2
ΔH = 214.0 - 201.7 = 12.3 kcal/mol

C#CCC=CC=NC(C)(C)C + hydrogen peroxide, OO -> tert-butanol, CC(C)(C)O + C#CCC=CC=NO
Broken: C-N in C#CCC=CC=NC(C)(C)C 74.2, O-O in hydrogen peroxide, OO 50.1
Formed: C-O in tert-butanol, CC(C)(C)O 96.1, N-O in C#CCC=CC=NO 63.3
ΔH = 124.3 - 159.4 = -35.1 kcal/mol

C#CCC=CC=NCc1ccccc1 + chlorine, ClCl -> chloroacetylene, C#CCl + ClCC=CC=NCc1ccccc1
Broken: C-C in C#CCC=CC=NCc1ccccc1 108.9, Cl-Cl in chlorine, ClCl 57.8
Formed: C-Cl in chloroacetylene, C#CCl 109.6, C-Cl in ClCC=CC=NCc1ccccc1 68.1
ΔH = 166.7 - 177.7 = -11.0 kcal/mol